Proton affinities, calculated (isolated molecules, 298.15 K, ±3 kJ/mol):

**CS(=O)C1COOO1**

| ion formed | atom | proton affinity (kJ/mol) |
| --- | --- | --- |
| CS(=[OH+])C1COOO1 | O | 849.9 |

**C#CCCC(C#N)c1ccc(C#N)cc1**

| ion formed | atom | proton affinity (kJ/mol) |
| --- | --- | --- |
| C#CCCC(C#N)c1ccc(C#[NH+])cc1 | N | 806.5 |
| C#CCCC(C#[NH+])c1ccc(C#N)cc1 | N | 790.7 |

**Nc1ccncc1OC1CC1OCc1ccc2ccccc2c1**

| ion formed | atom | proton affinity (kJ/mol) |
| --- | --- | --- |
| Nc1cc[nH+]cc1OC1CC1OCc1ccc2ccccc2c1 | N | 1037.2 |
| [NH3+]c1ccncc1OC1CC1OCc1ccc2ccccc2c1 | N | 929.2 |
| Nc1ccncc1[OH+]C1CC1OCc1ccc2ccccc2c1 | O | 839.8 |

**COc1ccc(C2COC(=O)C2S(C)=O)cc1**

| ion formed | atom | proton affinity (kJ/mol) |
| --- | --- | --- |
| COc1ccc(C2COC(=O)C2S(C)=[OH+])cc1 | O | 906.8 |
| C[OH+]c1ccc(C2COC(=O)C2S(C)=O)cc1 | O | 777.4 |

**NCNC(=O)CC1CC1**

| ion formed | atom | proton affinity (kJ/mol) |
| --- | --- | --- |
| [NH3+]CNC(=O)CC1CC1 | N | 934.5 |
| NCNC(=[OH+])CC1CC1 | O | 927.2 |

**CC(CN)(CF)c1ncc(Br)c2ncncc12**

| ion formed | atom | proton affinity (kJ/mol) |
| --- | --- | --- |
| CC(C[NH3+])(CF)c1ncc(Br)c2ncncc12 | N | 963.9 |
| CC(CN)(CF)c1[nH+]cc(Br)c2ncncc12 | N | 955.6 |
| CC(CN)(CF)c1ncc(Br)c2[nH+]cncc12 | N | 925.1 |
| CC(CN)(CF)c1ncc(Br)c2nc[nH+]cc12 | N | 922.8 |